Conformers (computed, isolated molecules, atoms numbered as in the SMILES, hydrogens last, ±0.1 kcal/mol)

**Cc1ccc([C@H]2C[C@@H]2c2ccncc2)cc1**

conformer	shape	relative energy (kcal/mol)
1	C4-C5-C6-C7 -26°; C7-C8-C9-C10 -30°	0.00
2	C4-C5-C6-C7 -143°; C7-C8-C9-C10 -32°	0.65

**c1ccc(C2CC2)cc1 (cyclopropylbenzene)**

conformer	shape	relative energy (kcal/mol)
1	C3-C4-C5-C6 36°	0.00
2	C3-C4-C5-C6 -55°	0.94